**Reaction enthalpies from bond strengths, computed (gas phase, 298.15 K, bond dissociation enthalpies in kcal/mol, machine-learned potential, ±0.5 kcal/mol)**

C=CC1CC(C=O)OC1=O + methane, C -> C=CC1CC(C(C)=O)OC1=O + hydrogen, [H][H]; broken C-H in C=CC1CC(C=O)OC1=O 90.7, C-H in methane, C 104.7; formed C-C in C=CC1CC(C(C)=O)OC1=O 87.0, H-H in hydrogen, [H][H] 104.1; ΔH 195.4 - 191.1 = 4.3 kcal/mol